# Computed geometry (gas phase, Å, at the energy minimum)

33
C11H17FN2OS
C -1.7850 -1.8618 0.6332
H 0.4262 3.7790 1.9406
H -0.9737 1.8791 -0.7205
H 0.6689 3.9767 0.1989
H -0.6370 0.7580 1.9592
H -0.6316 -0.4472 -1.2882
C 0.1141 3.4220 0.9616
C 2.3243 0.9256 -1.2121
H 0.8163 -1.9219 0.0690
C -0.2788 -0.1052 -0.3097
H 1.2679 1.7603 1.1107
C 2.0709 -0.5706 -1.0573
O -1.1022 -0.0992 2.0100
H -0.9447 3.6465 0.8428
H 1.7231 -0.9735 -2.0128
C -0.0334 1.4049 -0.4238
H 1.2142 2.7518 -1.5730
H 0.6298 1.3580 -2.4613
S -1.6937 -2.8295 2.0499
H -2.2994 0.1556 0.3438
C -1.4171 -0.4103 0.6720
C 1.0269 1.6794 -1.4949
H 2.7905 1.3104 -0.2991
C -2.2243 -4.1819 1.1396
H -2.3677 -5.1597 1.5612
N -2.1765 -2.4849 -0.4463
H 2.9998 -1.0877 -0.8143
C -2.4183 -3.7796 -0.1433
H 3.0397 1.1103 -2.0142
F -2.8327 -4.5777 -1.1196
C 1.0155 -0.8508 0.0095
H 1.3851 -0.5524 0.9942
N 0.3027 1.9763 0.8941
SMILES: CN[C@H]1CCCC[C@H]1[C@H](O)c1nc(F)cs1

33
C11H17FN2OS
H 1.8225 -0.1607 1.0132
C -2.2789 -1.0599 1.7178
C -1.5211 -1.3744 -0.6594
C -2.0386 -2.0667 0.5984
S 0.6387 3.8490 -0.2559
H 2.3913 -2.5375 -1.0122
C 1.4067 3.9499 -1.7822
C -0.5270 0.4604 0.7388
H -0.2308 -0.8946 2.3849
H 1.4451 4.8475 -2.3711
H -1.2136 0.4961 2.7794
H -0.0075 0.0108 -1.2920
N 1.7697 1.7383 -1.1541
C -0.2605 -0.5462 -0.3899
C 1.5810 -1.8691 -1.2953
C 0.6811 1.3595 1.0607
H 0.3673 2.0585 1.8422
C 1.9401 2.7304 -2.0558
H -1.3176 -2.1050 -1.4450
H -2.2978 -0.7072 -1.0436
H -1.3286 1.1218 0.3872
H -2.6090 -1.5710 2.6231
H 0.6522 -2.1526 0.4925
H 0.9065 -2.4091 -1.9680
H 2.0056 -1.0222 -1.8308
H -2.9552 -2.6116 0.3699
N 0.9248 -1.3702 -0.0892
H -3.0862 -0.3831 1.4221
C -1.0209 -0.2454 2.0010
H -1.3176 -2.8174 0.9380
C 1.0878 2.1891 -0.1341
F 2.6176 2.4509 -3.1617
O 1.7727 0.6414 1.5711
SMILES: CN[C@H]1CCCC[C@H]1[C@@H](O)c1nc(F)cs1

33
C11H17FN2OS
H -1.5116 -1.5451 -0.3660
C 2.8050 -0.7988 0.5102
H 2.0457 0.8286 1.6830
H 0.8928 -0.6700 -3.1738
C -3.5148 -0.0697 2.6529
H 0.3632 1.9956 -2.0854
H 3.8515 -0.5636 0.7071
C 0.9150 -0.5266 -1.1417
N -2.6518 -0.7467 1.8627
C 2.3783 -0.2149 -0.8285
H -1.2645 0.0465 -2.1435
C -3.9633 1.1381 2.2227
H 0.2971 -1.6490 1.3433
C 0.8335 1.3271 -2.8041
F -3.8775 -0.6337 3.7982
N 0.4926 -0.0567 -2.4768
C -1.4815 -0.4489 -0.3119
H -0.0013 1.0698 -0.0047
H 2.5214 0.8683 -0.7978
H 0.4273 1.5601 -3.7860
O -1.9873 0.1390 -1.4901
S -3.2616 1.4527 0.6914
H 3.0025 -0.5981 -1.6401
C -2.4196 -0.0465 0.7845
H 0.8044 -1.6168 -1.1716
H -4.6631 1.7990 2.7000
C 0.4467 -0.5644 1.3252
C 1.9095 -0.2548 1.6123
C -0.0246 -0.0261 -0.0300
H 2.7221 -1.8893 0.4792
H -0.1820 -0.1607 2.1164
H 2.1896 -0.6745 2.5789
H 1.9064 1.5301 -2.8162
SMILES: CN[C@H]1CCCC[C@@H]1[C@H](O)c1nc(F)cs1

33
C11H17FN2OS
C 1.5527 -0.7175 -1.3626
H -1.2786 -1.2443 -1.2368
N 1.0635 -1.9293 -1.3949
C 3.2619 -2.3209 -0.7518
C -0.2610 0.5657 0.6405
C -2.8949 0.0123 -0.5751
H -1.7640 -0.0442 -2.4178
H 2.0708 0.1417 2.0385
H -3.5830 -0.0114 1.4774
H 0.1142 -0.4478 0.8187
C -0.4907 0.7224 -0.8647
N 0.7927 1.4918 1.0966
H 1.6540 1.8174 -0.5385
H -2.3684 -1.2229 1.1025
H -0.8048 1.7577 -1.0490
O 1.6794 1.6499 -1.5016
H -1.3851 0.5989 2.4795
H 0.8192 0.7733 3.1205
H 4.1437 -2.8649 -0.4665
H 2.1785 1.7972 2.6312
H -3.2590 1.0295 -0.7501
H 0.5392 0.5286 -2.7374
H -1.8946 1.7858 1.2842
C -2.6635 -0.1861 0.9175
F 1.7139 -4.0980 -1.0271
H 0.3590 2.3871 1.2942
C 2.0309 -2.8093 -1.0517
C -1.5659 0.7478 1.4133
C 1.4893 1.0265 2.2931
C -1.6023 -0.2087 -1.3503
S 3.2146 -0.6158 -0.9192
C 0.8051 0.5563 -1.6779
H -3.6669 -0.6687 -0.9348
SMILES: CN[C@H]1CCCC[C@@H]1[C@@H](O)c1nc(F)cs1

23
C7H3BrN6O3S3
S -2.0051 0.7974 -0.8828
C -0.0031 -0.7171 0.1041
N 5.8496 -1.0710 -2.3163
H -2.4566 -1.3000 -1.4271
S 2.3459 -1.6448 -1.0175
N -2.9536 -0.4971 -1.0668
S -2.0904 0.2175 4.0879
H -0.2669 1.3629 0.5664
O -0.3962 -1.8619 0.1396
C 4.8248 -0.7946 -1.8517
C 3.1321 0.7669 -0.8606
N -3.1962 -0.4985 3.0986
C -0.8757 0.4620 0.5005
N 1.8819 0.8030 -0.3499
C 1.3583 -0.3969 -0.3779
O -2.8144 1.8824 -0.4540
N -2.7807 -0.4125 1.8740
Br 4.1511 2.3164 -0.9632
N -1.0532 0.6570 2.9327
H -3.4835 -0.7038 -0.2270
O -1.1558 0.8653 -2.0246
C -1.5811 0.2389 1.7977
C 3.5688 -0.4717 -1.2822
SMILES: N#Cc1sc(C(=O)[C@H](c2nnsn2)S(N)(=O)=O)nc1Br

32
C8H16N2O4S2
H -0.8471 -1.0916 3.1154
H 1.5911 0.3661 -2.2347
C 1.7537 -0.9050 -0.4602
H 3.0338 2.1582 1.3686
H -0.3246 -0.7687 -2.7545
H -2.3249 -0.1580 3.4781
H -0.9168 -2.3215 -0.5173
O 1.5146 2.9587 -1.1518
N -1.4512 -1.4920 -0.2899
O -2.6609 0.9274 0.8878
H 0.6661 -2.0654 1.0619
H -2.4410 -1.7587 -2.1299
H 1.6235 -1.7398 -1.1516
H -0.5025 1.5103 -0.8075
O -0.5161 1.4598 2.0008
C 1.3308 0.3811 -1.1746
C -2.0718 -0.9472 -1.5070
H 1.1514 -0.4376 1.5547
H 2.7982 -0.8884 -0.1567
C -1.7788 -0.7040 2.7125
S -1.4218 0.4786 1.4541
C -0.5343 -0.4712 0.1995
S 2.2362 1.8305 -0.6515
C -0.9777 -0.1147 -2.1716
N 2.1929 1.7534 0.9819
H -2.9104 -0.3205 -1.2134
H -1.3620 0.6565 -2.8357
C 0.7877 -1.0363 0.7228
O 3.6085 1.6369 -1.0063
H -2.3890 -1.4893 2.2785
H 1.3336 2.1098 1.3883
C -0.1909 0.4826 -0.9905
SMILES: CS(=O)(=O)[C@]12CC[C@H](S(N)(=O)=O)[C@H]1CCN2